## Effects of one substituent (computed, gas phase, 298.15 K, ±3 kJ/mol)

### Bond dissociation enthalpy

| substituent | molecule | product | bond dissociation enthalpy (kJ/mol) |
| --- | --- | --- | --- |
| methylthio | CSCCCCCBr | CSC[CH]CCCBr + [H] | 405 |
| chloro | ClCCCCCBr | ClC[CH]CCCBr + [H] | 408 |
| methyl | CCCCCCBr | CC[CH]CCCBr + [H] | 414 |
| methoxy | COCCCCCBr | COC[CH]CCCBr + [H] | 416 |
| acetamido | CC(=O)NCCCCCBr | CC(=O)NC[CH]CCCBr + [H] | 416 |
| ethynyl | C#CCCCCCBr | C#CC[CH]CCCBr + [H] | 416 |
| formyl | O=CCCCCCBr | O=CC[CH]CCCBr + [H] | 417 |
| cyano | N#CCCCCCBr | N#CC[CH]CCCBr + [H] | 420 |

### Hydrolysis of the C(=O)-O bond with O

| substituent | molecule | product | reaction enthalpy (kJ/mol) |
| --- | --- | --- | --- |
| trifluoromethyl | CC(=O)C(N)C(=O)OCC(F)(F)F | CC(=O)C(N)C(=O)O + OCC(F)(F)F | -7 |
| methoxy | COCOC(=O)C(N)C(C)=O | CC(=O)C(N)C(=O)O + COCO | -7 |
| mercapto | CC(=O)C(N)C(=O)OCS | CC(=O)C(N)C(=O)O + OCS | 0 |
| hydroxy | CC(=O)C(N)C(=O)OCO | CC(=O)C(N)C(=O)O + OCO | 4 |
| hydroxymethyl | CC(=O)C(N)C(=O)OCCO | CC(=O)C(N)C(=O)O + OCCO | 5 |
| dimethylamino | CC(=O)C(N)C(=O)OCN(C)C | CC(=O)C(N)C(=O)O + CN(C)CO | 9 |
| benzyl | CC(=O)C(N)C(=O)OCCc1ccccc1 | CC(=O)C(N)C(=O)O + OCCc1ccccc1 | 10 |
| tert-butyl | CC(=O)C(N)C(=O)OCC(C)(C)C | CC(=O)C(N)C(=O)O + CC(C)(C)CO | 12 |